**Reaction thermochemistry, calculated (isolated molecules, 298.15 K, ±0.6 to 1.2 kcal/mol)**

{"reaction": "CSC1CC(C(=O)O)CC1Cl + Cl = CSC1CCC(C(=O)O)C1 + ClCl", "heat_of_reaction_kcal_per_mol": 30.9, "delta_g_kcal_per_mol": 30.3}
{"reaction": "COC(=O)C1CCC(SC)C1 + O = CSC1CCC(C(=O)O)C1 + CO", "heat_of_reaction_kcal_per_mol": 5.1, "delta_g_kcal_per_mol": 3.7}
{"reaction": "CS(=O)C1CCC(C(=O)O)C1 + O = CSC1CCC(C(=O)O)C1 + OO", "heat_of_reaction_kcal_per_mol": 54.1, "delta_g_kcal_per_mol": 52.1}
{"reaction": "CSC1CCC(C)C1 + O=CO = CSC1CCC(C(=O)O)C1 + C", "heat_of_reaction_kcal_per_mol": -10.1, "delta_g_kcal_per_mol": -6.9}
{"reaction": "O=C(O)C1Cc2nnc(Cl)cc2NC1NCC1CCCCCO1 + Cl = O=C(O)C1Cc2nnccc2NC1NCC1CCCCCO1 + ClCl", "heat_of_reaction_kcal_per_mol": 29.0, "delta_g_kcal_per_mol": 28.6}
{"reaction": "c1cc2c(nn1)CCC(NCC1CCCCCO1)N2 + O=C=O = O=C(O)C1Cc2nnccc2NC1NCC1CCCCCO1", "heat_of_reaction_kcal_per_mol": 4.8, "delta_g_kcal_per_mol": 16.2}
{"reaction": "O=C(O)C1Cc2nnc([N+](=O)[O-])cc2NC1NCC1CCCCCO1 + O = O=C(O)C1Cc2nnccc2NC1NCC1CCCCCO1 + O[N+](=O)[O-]", "heat_of_reaction_kcal_per_mol": 25.8, "delta_g_kcal_per_mol": 25.1}
{"reaction": "O=C(O)C1Cc2nncc(Cl)c2NC1NCC1CCCCCO1 + Cl = O=C(O)C1Cc2nnccc2NC1NCC1CCCCCO1 + ClCl", "heat_of_reaction_kcal_per_mol": 30.2, "delta_g_kcal_per_mol": 29.5}
{"reaction": "CC=O + CSc1cccc(NC(C)=O)c1 = CSc1cccc(NC(=O)CC=O)c1 + C", "heat_of_reaction_kcal_per_mol": -2.4, "delta_g_kcal_per_mol": 0.6}
{"reaction": "CSc1cccc(N)c1 + O=CCC(=O)O = CSc1cccc(NC(=O)CC=O)c1 + O", "heat_of_reaction_kcal_per_mol": -6.2, "delta_g_kcal_per_mol": -3.4}
{"reaction": "CCC=O + CSc1cccc(NC=O)c1 = CSc1cccc(NC(=O)CC=O)c1 + C", "heat_of_reaction_kcal_per_mol": -8.2, "delta_g_kcal_per_mol": -5.7}
{"reaction": "CSc1cccc(NC(=O)CC(O)O)c1 = CSc1cccc(NC(=O)CC=O)c1 + O", "heat_of_reaction_kcal_per_mol": 9.6, "delta_g_kcal_per_mol": -2.6}
{"reaction": "C=COC(Br)C=C + COC(C)=O = C=COC(Br)C=CC(=O)OC + C", "heat_of_reaction_kcal_per_mol": -4.6, "delta_g_kcal_per_mol": -1.8}
{"reaction": "C=COC(Br)C=CC(=O)OCCl + Cl = C=COC(Br)C=CC(=O)OC + ClCl", "heat_of_reaction_kcal_per_mol": 26.5, "delta_g_kcal_per_mol": 25.9}
{"reaction": "C=COC(Cl)(Br)C=CC(=O)OC + Cl = C=COC(Br)C=CC(=O)OC + ClCl", "heat_of_reaction_kcal_per_mol": 26.0, "delta_g_kcal_per_mol": 25.7}
{"reaction": "C=COC(Br)C(Br)C(Br)C(=O)OC = C=COC(Br)C=CC(=O)OC + BrBr", "heat_of_reaction_kcal_per_mol": 21.5, "delta_g_kcal_per_mol": 9.3}
{"reaction": "CS(=O)(=O)C(N)C(=O)NCCc1ccc([N+](=O)[O-])cc1 + O = CS(=O)(=O)C(N)C(=O)NCCc1ccccc1 + O[N+](=O)[O-]", "heat_of_reaction_kcal_per_mol": 32.3, "delta_g_kcal_per_mol": 30.9}
{"reaction": "CS(=O)(=O)C(N)(Cl)C(=O)NCCc1ccccc1 + Cl = CS(=O)(=O)C(N)C(=O)NCCc1ccccc1 + ClCl", "heat_of_reaction_kcal_per_mol": 26.1, "delta_g_kcal_per_mol": 25.9}
{"reaction": "CS(=O)(=O)C(N)C(=O)NCCc1ccccc1Cl + Cl = CS(=O)(=O)C(N)C(=O)NCCc1ccccc1 + ClCl", "heat_of_reaction_kcal_per_mol": 30.1, "delta_g_kcal_per_mol": 29.0}
{"reaction": "CS(=O)(=O)C(N)C(=O)NCCc1ccccc1[N+](=O)[O-] + O = CS(=O)(=O)C(N)C(=O)NCCc1ccccc1 + O[N+](=O)[O-]", "heat_of_reaction_kcal_per_mol": 28.6, "delta_g_kcal_per_mol": 27.4}
{"reaction": "C#C + CCC1C=C(O)C1 = C#CCC1C=C(O)C1 + C", "heat_of_reaction_kcal_per_mol": -7.4, "delta_g_kcal_per_mol": -7.5}
{"reaction": "C#CC(Cl)C1C=C(O)C1 + Cl = C#CCC1C=C(O)C1 + ClCl", "heat_of_reaction_kcal_per_mol": 27.7, "delta_g_kcal_per_mol": 27.2}
{"reaction": "C#CCC1CC(O)C1Br = C#CCC1C=C(O)C1 + Br", "heat_of_reaction_kcal_per_mol": 17.8, "delta_g_kcal_per_mol": 7.0}
{"reaction": "C#CCC1(Cl)C=C(O)C1 + Cl = C#CCC1C=C(O)C1 + ClCl", "heat_of_reaction_kcal_per_mol": 32.2, "delta_g_kcal_per_mol": 31.4}
{"reaction": "CCc1cc(C(F)(F)F)c([N+](=O)[O-])c(OC(C)=O)n1 + O = CCc1cc(C(F)(F)F)cc(OC(C)=O)n1 + O[N+](=O)[O-]", "heat_of_reaction_kcal_per_mol": 19.1, "delta_g_kcal_per_mol": 17.2}
{"reaction": "CCc1nc(OC(C)=O)cc(C(F)(F)F)c1[N+](=O)[O-] + O = CCc1cc(C(F)(F)F)cc(OC(C)=O)n1 + O[N+](=O)[O-]", "heat_of_reaction_kcal_per_mol": 19.5, "delta_g_kcal_per_mol": 18.0}
{"reaction": "CC(=O)O + CCc1cc(C(F)(F)F)cc(O)n1 = CCc1cc(C(F)(F)F)cc(OC(C)=O)n1 + O", "heat_of_reaction_kcal_per_mol": 7.6, "delta_g_kcal_per_mol": 8.7}
{"reaction": "CCc1ccc2nc(C)[nH]c2c1 + NC=O = CCc1ccc2nc(C(N)=O)[nH]c2c1 + C", "heat_of_reaction_kcal_per_mol": -11.5, "delta_g_kcal_per_mol": -8.5}
{"reaction": "CCc1cc2[nH]c(C(N)=O)nc2cc1Cl + Cl = CCc1ccc2nc(C(N)=O)[nH]c2c1 + ClCl", "heat_of_reaction_kcal_per_mol": 29.1, "delta_g_kcal_per_mol": 28.2}
{"reaction": "CCc1ccc2nc(C(N)=O)[nH]c2c1[N+](=O)[O-] + O = CCc1ccc2nc(C(N)=O)[nH]c2c1 + O[N+](=O)[O-]", "heat_of_reaction_kcal_per_mol": 29.1, "delta_g_kcal_per_mol": 26.9}
{"reaction": "CCc1ccc2nc(C(N)=O)[nH]c2c1Cl + Cl = CCc1ccc2nc(C(N)=O)[nH]c2c1 + ClCl", "heat_of_reaction_kcal_per_mol": 29.8, "delta_g_kcal_per_mol": 29.2}